Conformers (computed, gas phase, atoms numbered as in the SMILES, hydrogens last, machine-learned potential, ±0.4 kJ/mol)

**CN[C@]12CCC[C@H](C[C@H]3CC[C@@](S)(CO)C3)[C@H]1COC2**

{"conformer": "1", "shape": "C1-N2-C3-C4 178°; C6-C7-C8-C9 56°; C7-C8-C9-C10 57°; C11-C12-S13-H39 -176°; C11-C12-C14-O15 -61°; N2 on C3 axial; C20 on C3 equatorial; C8 on C7 axial; C18 on C17 axial", "delta_e_kj_per_mol": 0.0}
{"conformer": "2", "shape": "C1-N2-C3-C4 -56°; C6-C7-C8-C9 70°; C7-C8-C9-C10 64°; C11-C12-S13-H39 -178°; C11-C12-C14-O15 -62°", "delta_e_kj_per_mol": 3.1}
{"conformer": "3", "shape": "C1-N2-C3-C4 -51°; C6-C7-C8-C9 94°; C7-C8-C9-C10 178°; C11-C12-S13-H39 42°; C11-C12-C14-O15 -67°; N2 on C3 equatorial; C20 on C3 axial; C8 on C7 equatorial; C18 on C17 equatorial", "delta_e_kj_per_mol": 4.6}
{"conformer": "4", "shape": "C1-N2-C3-C4 -59°; C6-C7-C8-C9 79°; C7-C8-C9-C10 170°; C11-C12-S13-H39 -179°; C11-C12-C14-O15 -62°", "delta_e_kj_per_mol": 6.9}
{"conformer": "5", "shape": "C1-N2-C3-C4 -51°; C6-C7-C8-C9 -74°; C7-C8-C9-C10 152°; C11-C12-S13-H39 80°; C11-C12-C14-O15 -63°; N2 on C3 equatorial; C20 on C3 axial; C8 on C7 equatorial; C18 on C17 equatorial", "delta_e_kj_per_mol": 13.2}

**CN[C@]12CCC[C@@H](C[C@H]3CC[C@@](S)(CO)C3)[C@@H]1COC2**

{"conformer": "1", "shape": "C1-N2-C3-C4 -57°; C6-C7-C8-C9 -63°; C7-C8-C9-C10 -176°; C11-C12-S13-H39 80°; C11-C12-C14-O15 -64°; N2 on C3 axial; C20 on C3 equatorial; C8 on C7 equatorial; C18 on C17 equatorial", "delta_e_kj_per_mol": 0.0}
{"conformer": "2", "shape": "C1-N2-C3-C4 -53°; C6-C7-C8-C9 -58°; C7-C8-C9-C10 -176°; C11-C12-S13-H39 -163°; C11-C12-C14-O15 -179°; N2 on C3 axial; C20 on C3 equatorial; C8 on C7 equatorial; C18 on C17 equatorial", "delta_e_kj_per_mol": 2.8}
{"conformer": "3", "shape": "C1-N2-C3-C4 -54°; C6-C7-C8-C9 -59°; C7-C8-C9-C10 -178°; C11-C12-S13-H39 43°; C11-C12-C14-O15 -66°; N2 on C3 axial; C20 on C3 equatorial; C8 on C7 equatorial; C18 on C17 equatorial", "delta_e_kj_per_mol": 2.8}
{"conformer": "4", "shape": "C1-N2-C3-C4 -54°; C6-C7-C8-C9 -165°; C7-C8-C9-C10 61°; C11-C12-S13-H39 54°; C11-C12-C14-O15 176°; N2 on C3 axial; C20 on C3 equatorial; C8 on C7 equatorial; C18 on C17 equatorial", "delta_e_kj_per_mol": 3.2}
{"conformer": "5", "shape": "C1-N2-C3-C4 -53°; C6-C7-C8-C9 49°; C7-C8-C9-C10 68°; C11-C12-S13-H39 55°; C11-C12-C14-O15 175°; N2 on C3 axial; C20 on C3 equatorial; C8 on C7 equatorial; C18 on C17 equatorial", "delta_e_kj_per_mol": 10.4}

**CC(=O)OCC=[N+]=[N-]**

{"conformer": "1", "shape": "C1-C2-O4-C5 -178°; C2-O4-C5-C6 76°; O4-C5-C6-N7 -96°", "delta_e_kj_per_mol": 0.0}
{"conformer": "2", "shape": "C1-C2-O4-C5 178°; C2-O4-C5-C6 -72°; O4-C5-C6-N7 -90°", "delta_e_kj_per_mol": 0.1}
{"conformer": "3", "shape": "C1-C2-O4-C5 180°; C2-O4-C5-C6 180°; O4-C5-C6-N7 -88°", "delta_e_kj_per_mol": 5.0}
{"conformer": "4", "shape": "C1-C2-O4-C5 -180°; C2-O4-C5-C6 -179°; O4-C5-C6-N7 -1°", "delta_e_kj_per_mol": 18.3}